## Conformers (computed, isolated molecules, atoms numbered as in the SMILES, hydrogens last, machine-learned potential, ±0.004 eV)

### COCCCCC(=O)O

{"conformer": "1", "shape": "C1-O2-C3-C4 179°; O2-C3-C4-C5 -62°; C3-C4-C5-C6 -179°; C4-C5-C6-C7 71°; C5-C6-C7-O8 9°", "delta_e_ev": 0.000}
{"conformer": "2", "shape": "C1-O2-C3-C4 179°; O2-C3-C4-C5 54°; C3-C4-C5-C6 55°; C4-C5-C6-C7 64°; C5-C6-C7-O8 17°", "delta_e_ev": 0.016}
{"conformer": "3", "shape": "C1-O2-C3-C4 179°; O2-C3-C4-C5 -64°; C3-C4-C5-C6 179°; C4-C5-C6-C7 178°; C5-C6-C7-O8 -8°", "delta_e_ev": 0.025}
{"conformer": "4", "shape": "C1-O2-C3-C4 179°; O2-C3-C4-C5 62°; C3-C4-C5-C6 -179°; C4-C5-C6-C7 -60°; C5-C6-C7-O8 120°", "delta_e_ev": 0.036}
{"conformer": "5", "shape": "C1-O2-C3-C4 -180°; O2-C3-C4-C5 -62°; C3-C4-C5-C6 -174°; C4-C5-C6-C7 -69°; C5-C6-C7-O8 -16°", "delta_e_ev": 0.040}

### C[C@H]1C[C@H](C(N)=O)[C@]2(Br)SSC[C@H]12

{"conformer": "1", "shape": "C3-C4-C5-N6 163°; C4-C5-N6-H21 169°", "delta_e_ev": 0.000}
{"conformer": "2", "shape": "C3-C4-C5-N6 -169°; C4-C5-N6-H21 -3°", "delta_e_ev": 0.008}
{"conformer": "3", "shape": "C3-C4-C5-N6 137°; C4-C5-N6-H21 12°", "delta_e_ev": 0.014}
{"conformer": "4", "shape": "C3-C4-C5-N6 -59°; C4-C5-N6-H21 -175°", "delta_e_ev": 0.069}
{"conformer": "5", "shape": "C3-C4-C5-N6 -44°; C4-C5-N6-H21 -171°", "delta_e_ev": 0.130}